## Bond lengths and angles, computed (isolated molecules, atoms numbered as in the SMILES, hydrogens last)

### c1ccc(Cc2nnnc3ccccc23)nc1

bond: length (Å)
C1:C2: 1.390
C2:C3: 1.386
C3:C4: 1.395
C4-C5: 1.510
C5-C6: 1.503
C6:N7: 1.313
N7:N8: 1.370
N8:N9: 1.283
N9:C10: 1.372
C10:C11: 1.410
C11:C12: 1.372
C12:C13: 1.413
C13:C14: 1.374
C14:C15: 1.413
C4:N16: 1.336
N16:C17: 1.338
C17:C1: 1.387
C15:C6: 1.420
C15:C10: 1.400
C1-H18: 1.080
C2-H19: 1.081
C3-H20: 1.081
C5-H21: 1.088
C5-H22: 1.088
C11-H23: 1.080
C12-H24: 1.081
C13-H25: 1.081
C14-H26: 1.081
C17-H27: 1.082

angle: value (degrees)
C2-C1-C17: 118.3
C1-C2-C3: 118.7
C2-C3-C4: 118.8
C3-C4-C5: 120.1
C3-C4-N16: 122.9
C5-C4-N16: 117.0
C4-C5-C6: 111.1
C5-C6-N7: 116.3
C5-C6-C15: 122.0
N7-C6-C15: 121.7
C6-N7-N8: 120.3
N7-N8-N9: 121.8
N8-N9-C10: 120.3
N9-C10-C11: 118.1

### c1ccc(/N=N/[C@@H]2[C@@H]3CCCC[C@@H]3C[C@@H]3OCC[C@H]23)cc1

bond: length (Å)
C1:C2: 1.389
C2:C3: 1.391
C3:C4: 1.390
C4-N5: 1.432
N5=N6: 1.245
N6-C7: 1.463
C7-C8: 1.537
C8-C9: 1.531
C9-C10: 1.526
C10-C11: 1.525
C11-C12: 1.526
C12-C13: 1.529
C13-C14: 1.527
C14-C15: 1.521
C15-O16: 1.428
O16-C17: 1.431
C17-C18: 1.523
C18-C19: 1.528
C4:C20: 1.396
C20:C21: 1.386
C21:C1: 1.395
C19-C7: 1.530
C13-C8: 1.536
C19-C15: 1.530
C1-H22: 1.081
C2-H23: 1.080
C3-H24: 1.081
C7-H25: 1.095
C8-H26: 1.097
C9-H27: 1.091
C9-H28: 1.090
C10-H29: 1.095
C10-H30: 1.091
C11-H31: 1.091
C11-H32: 1.093
C12-H33: 1.092
C12-H34: 1.094
C13-H35: 1.097
C14-H36: 1.092
C14-H37: 1.091
C15-H38: 1.093
C17-H39: 1.093
C17-H40: 1.089
C18-H41: 1.087
C18-H42: 1.088
C19-H43: 1.094
C20-H44: 1.080
C21-H45: 1.081

angle: value (degrees)
C2-C1-C21: 120.0
C1-C2-C3: 119.8
C2-C3-C4: 119.9
C3-C4-N5: 115.3
C3-C4-C20: 120.6
N5-C4-C20: 124.1
C4-N5-N6: 114.3
N5-N6-C7: 112.4
N6-C7-C8: 109.8
N6-C7-C19: 108.6
C8-C7-C19: 116.1
C7-C8-C9: 116.3
C7-C8-C13: 109.0
C9-C8-C13: 111.9